Calculated isomers of C13H22N2O (isolated molecules, 298.15 K, ±0.3 kcal/mol)

| isomer | enthalpy above the lowest of these (kcal/mol) |
| --- | --- |
| C[C@@H]1[C@@H]2[C@@H](C[C@@H]2N)C[C@H]1C(=O)C[C@H]1C[C@@H]1N | 0.0 |
| C[C@@H]1[C@@H]2[C@H](C[C@H]2N)C[C@@H]1C(=O)C[C@@H]1C[C@H]1N | 20.3 |